# Geometry (computed, isolated molecules, Å, at the energy minimum)

41
C13H22FNO3S
H 2.342 2.623 -1.678
H 4.420 -1.854 1.332
C 4.335 -1.553 0.291
C 2.185 -0.688 0.571
F -1.813 0.013 2.374
H -1.819 -2.421 1.484
C 0.060 -1.670 1.172
N -1.369 -1.724 0.906
H -0.493 -0.617 -2.538
S -3.834 -0.322 -0.909
O 2.957 -1.541 -0.111
H 0.318 1.097 1.056
O 2.369 2.620 0.334
H 0.530 1.030 -1.985
H -1.750 2.693 -0.277
H -2.191 1.092 -1.900
H -1.402 -1.843 -1.628
H 0.060 2.436 -1.052
H 2.773 1.075 -0.987
H -2.115 -1.068 -3.040
C -3.517 -0.609 0.851
C -2.016 -0.473 1.057
C -2.019 1.942 0.462
C 0.081 0.622 0.099
H -4.031 0.133 1.457
C 0.643 1.517 -1.015
H -3.105 1.929 0.523
H 4.819 -2.270 -0.360
H -3.861 -1.601 1.136
H 0.705 -1.251 -0.833
C 2.103 1.933 -0.869
C 0.741 -0.766 0.140
C -2.108 0.181 -1.306
O 2.605 0.007 1.468
H -1.619 2.245 1.426
C -1.478 -0.906 -2.172
H 2.458 1.958 1.028
H 4.768 -0.564 0.169
H 0.460 -2.681 1.094
H 0.278 -1.287 2.174
C -1.472 0.564 0.057
SMILES: COC(=O)[C@H]1CN[C@]2(F)CS[C@H](C)[C@]2(C)[C@@H]1CCO